# Calculated heats of reaction (gas phase, 298.15 K, machine-learned potential, ±1 kcal/mol)

{"reaction": "NC(=O)c1cc(F)c([N+](=O)[O-])nc1C(Cl)C1CCSCN1 + O → NC(=O)c1cc(F)cnc1C(Cl)C1CCSCN1 + O[N+](=O)[O-]", "heat_of_reaction_kcal_per_mol": 20.0}
{"reaction": "NC(=O)c1c(C(Cl)C2CCSCN2)ncc(F)c1Cl + Cl → NC(=O)c1cc(F)cnc1C(Cl)C1CCSCN1 + ClCl", "heat_of_reaction_kcal_per_mol": 24.9}
{"reaction": "Cc1cc(F)cnc1C(Cl)C1CCSCN1 + NC=O → NC(=O)c1cc(F)cnc1C(Cl)C1CCSCN1 + C", "heat_of_reaction_kcal_per_mol": -7.8}
{"reaction": "NC(=O)c1cc(F)cnc1C(Cl)C1CCSC(Cl)N1 + Cl → NC(=O)c1cc(F)cnc1C(Cl)C1CCSCN1 + ClCl", "heat_of_reaction_kcal_per_mol": 29.6}
{"reaction": "NC(=O)c1cc(F)c(Cl)nc1C(Cl)C1CCSCN1 + Cl → NC(=O)c1cc(F)cnc1C(Cl)C1CCSCN1 + ClCl", "heat_of_reaction_kcal_per_mol": 28.4}
{"reaction": "N + O=C(O)c1cc(F)cnc1C(Cl)C1CCSCN1 → NC(=O)c1cc(F)cnc1C(Cl)C1CCSCN1 + O", "heat_of_reaction_kcal_per_mol": -5.4}
{"reaction": "NC(=O)c1cc(F)cnc1C(O)C1CCSCN1 + Cl → NC(=O)c1cc(F)cnc1C(Cl)C1CCSCN1 + O", "heat_of_reaction_kcal_per_mol": -1.7}
{"reaction": "NC(=O)c1c(C(Cl)C2CCSCN2)ncc(F)c1[N+](=O)[O-] + O → NC(=O)c1cc(F)cnc1C(Cl)C1CCSCN1 + O[N+](=O)[O-]", "heat_of_reaction_kcal_per_mol": 17.3}
{"reaction": "NC1CO1 + O=C(O)Nc1ccc([N+](=O)[O-])cc1 → O=C(Nc1ccc([N+](=O)[O-])cc1)NC1CO1 + O", "heat_of_reaction_kcal_per_mol": -0.6}
{"reaction": "O=C(Nc1ccc([N+](=O)[O-])cc1Cl)NC1CO1 + Cl → O=C(Nc1ccc([N+](=O)[O-])cc1)NC1CO1 + ClCl", "heat_of_reaction_kcal_per_mol": 28.7}
{"reaction": "O=C(Nc1ccc([N+](=O)[O-])cc1)NC1(Cl)CO1 + Cl → O=C(Nc1ccc([N+](=O)[O-])cc1)NC1CO1 + ClCl", "heat_of_reaction_kcal_per_mol": 29.5}
{"reaction": "Nc1ccc(NC(=O)NC2CO2)cc1 + 2 O → O=C(Nc1ccc([N+](=O)[O-])cc1)NC1CO1 + 3 [H][H]", "heat_of_reaction_kcal_per_mol": 107.0}
{"reaction": "O=C(Nc1ccc([N+](=O)[O-])c(Cl)c1)NC1CO1 + Cl → O=C(Nc1ccc([N+](=O)[O-])cc1)NC1CO1 + ClCl", "heat_of_reaction_kcal_per_mol": 21.9}
{"reaction": "Nc1ccc([N+](=O)[O-])cc1 + O=C(O)NC1CO1 → O=C(Nc1ccc([N+](=O)[O-])cc1)NC1CO1 + O", "heat_of_reaction_kcal_per_mol": 0.8}
{"reaction": "O=C(Nc1ccc([N+](=O)[O-])cc1[N+](=O)[O-])NC1CO1 + O → O=C(Nc1ccc([N+](=O)[O-])cc1)NC1CO1 + O[N+](=O)[O-]", "heat_of_reaction_kcal_per_mol": 27.6}
{"reaction": "O=C(Nc1ccc([N+](=O)[O-])cc1)NC(O)CO → O=C(Nc1ccc([N+](=O)[O-])cc1)NC1CO1 + O", "heat_of_reaction_kcal_per_mol": 28.2}